**Effects of one substituent (computed, gas phase, 298.15 K, from a machine-learned potential, ±0.5 kcal/mol)**

Bond dissociation enthalpy

substituent    molecule                        product                                   bond dissociation enthalpy (kcal/mol)
ethynyl        C#CCNS(=O)(=O)CS(C)(=O)=O       C#C[CH2] + CS(=O)(=O)CS([NH])(=O)=O       78.2
cyano          CS(=O)(=O)CS(=O)(=O)NCC#N       CS(=O)(=O)CS([NH])(=O)=O + [CH2]C#N       81.7
phenyl         CS(=O)(=O)CS(=O)(=O)NCc1ccccc1  CS(=O)(=O)CS([NH])(=O)=O + [CH2]c1ccccc1  83.0
acetyl         CC(=O)CNS(=O)(=O)CS(C)(=O)=O    [CH2]C(C)=O + CS(=O)(=O)CS([NH])(=O)=O    86.7
dimethylamino  CN(C)CNS(=O)(=O)CS(C)(=O)=O     [CH2]N(C)C + CS(=O)(=O)CS([NH])(=O)=O     90.1
amino          CS(=O)(=O)CS(=O)(=O)NCN         CS(=O)(=O)CS([NH])(=O)=O + [CH2]N         90.5
H              CNS(=O)(=O)CS(C)(=O)=O          [CH3] + CS(=O)(=O)CS([NH])(=O)=O          92.2
hydroxymethyl  CS(=O)(=O)CS(=O)(=O)NCCO        CS(=O)(=O)CS([NH])(=O)=O + [CH2]CO        94.2
methoxy        COCNS(=O)(=O)CS(C)(=O)=O        [CH2]OC + CS(=O)(=O)CS([NH])(=O)=O        94.3
isopropyl      CC(C)CNS(=O)(=O)CS(C)(=O)=O     [CH2]C(C)C + CS(=O)(=O)CS([NH])(=O)=O     94.3
tert-butyl     CC(C)(C)CNS(=O)(=O)CS(C)(=O)=O  [CH2]C(C)(C)C + CS(=O)(=O)CS([NH])(=O)=O  95.1
fluoro         CS(=O)(=O)CS(=O)(=O)NCF         CS(=O)(=O)CS([NH])(=O)=O + [CH2]F         99.1

substituent     molecule                 product                          bond dissociation enthalpy (kcal/mol)
carboxymethyl   O=Cc1cccc(CCC(=O)O)c1    O=Cc1cc[c]c(CCC(=O)O)c1 + [H]    112.5
2-hydroxyethyl  O=Cc1cccc(CCCO)c1        O=Cc1cc[c]c(CCCO)c1 + [H]        112.5
2-oxopropyl     CC(=O)CCc1cccc(C=O)c1    CC(=O)CCc1[c]ccc(C=O)c1 + [H]    112.6
isopropyl       CC(C)Cc1cccc(C=O)c1      CC(C)Cc1[c]ccc(C=O)c1 + [H]      112.6
benzyl          O=Cc1cccc(CCc2ccccc2)c1  O=Cc1cc[c]c(CCc2ccccc2)c1 + [H]  112.6
allyl           C=CCCc1cccc(C=O)c1       C=CCCc1[c]ccc(C=O)c1 + [H]       112.6
methoxymethyl   COCCc1cccc(C=O)c1        COCCc1[c]ccc(C=O)c1 + [H]        112.6
H               Cc1cccc(C=O)c1           Cc1[c]ccc(C=O)c1 + [H]           112.7
aminomethyl     NCCc1cccc(C=O)c1         NCCc1[c]ccc(C=O)c1 + [H]         112.7
chloromethyl    O=Cc1cccc(CCCl)c1        O=Cc1cc[c]c(CCCl)c1 + [H]        112.8
hydroxymethyl   O=Cc1cccc(CCO)c1         O=Cc1cc[c]c(CCO)c1 + [H]         112.8
cyanomethyl     N#CCCc1cccc(C=O)c1       N#CCCc1[c]ccc(C=O)c1 + [H]       113.0

Deprotonation enthalpy

substituent    molecule                product                    deprotonation enthalpy (kcal/mol)
carboxy        O=C(O)C(CF)C(=O)O       O=C(O)[C-](CF)C(=O)O       324.0
carboxymethyl  O=C(O)CC(CF)C(=O)O      O=C(O)C[C-](CF)C(=O)O      341.0
4-aminophenyl  Nc1ccc(C(CF)C(=O)O)cc1  Nc1ccc([C-](CF)C(=O)O)cc1  347.6
amino          NC(CF)C(=O)O            N[C-](CF)C(=O)O            357.2
H              O=C(O)CCF               O=C(O)[CH-]CF              357.4
methyl         CC(CF)C(=O)O            C[C-](CF)C(=O)O            358.8